**Conformers (computed, isolated molecules, atoms numbered as in the SMILES, hydrogens last, machine-learned potential, ±0.4 kJ/mol)**

C=CC/C=C/c1cccs1:

conformer	shape	relative energy (kJ/mol)
1	C1-C2-C3-C4 -116°; C2-C3-C4-C5 -117°; C4-C5-C6-C7 180°	0.0
2	C1-C2-C3-C4 10°; C2-C3-C4-C5 -117°; C4-C5-C6-C7 -179°	0.2
3	C1-C2-C3-C4 -116°; C2-C3-C4-C5 12°; C4-C5-C6-C7 -178°	0.7
4	C1-C2-C3-C4 116°; C2-C3-C4-C5 117°; C4-C5-C6-C7 1°	4.7
5	C1-C2-C3-C4 10°; C2-C3-C4-C5 -116°; C4-C5-C6-C7 0°	5.1

C=CCCl:

conformer	shape	relative energy (kJ/mol)
1	C1-C2-C3-Cl4 -120°	0.0
2	C1-C2-C3-Cl4 1°	1.8

C=CCO:

conformer	shape	relative energy (kJ/mol)
1	C1-C2-C3-O4 -121°; C2-C3-O4-H10 56°	0.0
2	C1-C2-C3-O4 0°; C2-C3-O4-H10 -179°	3.1
3	C1-C2-C3-O4 -127°; C2-C3-O4-H10 -171°	4.9
4	C1-C2-C3-O4 -117°; C2-C3-O4-H10 -64°	6.0

C=CCOC:

conformer	shape	relative energy (kJ/mol)
1	C1-C2-C3-O4 0°; C2-C3-O4-C5 -180°	0.0
2	C1-C2-C3-O4 -124°; C2-C3-O4-C5 71°	0.2
3	C1-C2-C3-O4 126°; C2-C3-O4-C5 178°	1.3
4	C1-C2-C3-O4 -122°; C2-C3-O4-C5 -77°	6.5

C=COC:

conformer	shape	relative energy (kJ/mol)
1	C1-C2-O3-C4 0°	0.0
2	C1-C2-O3-C4 -174°	10.4

C=CON=O:

conformer	shape	relative energy (kJ/mol)
1	C1-C2-O3-N4 -179°; C2-O3-N4-O5 180°	0.0
2	C1-C2-O3-N4 40°; C2-O3-N4-O5 -174°	7.9